**Calculated bond lengths and angles of CC(F)F (gas phase, atoms numbered as in the SMILES, hydrogens last)**

bond: length (Å)
C1-C2: 1.497
C2-F3: 1.361
C2-F4: 1.361

angle: value (degrees)
C1-C2-F3: 110.1
C1-C2-F4: 110.1
F3-C2-F4: 106.8